Calculated positions (Å), relaxed molecules. Atoms in the order of the SMILES, hydrogens last

**C=CC[C@H]1O[C@@H]1c1ccc([N+](=O)[O-])cc1**

{"atoms": ["C", "C", "C", "C", "O", "C", "C", "C", "C", "C", "N", "O", "O", "C", "C", "H", "H", "H", "H", "H", "H", "H", "H", "H", "H", "H"],
 "positions": [[-3.185, -2.777, -1.481], [-2.169, -2.208, -2.126], [-0.729, -2.502, -1.841], [0.066, -1.297, -1.408], [-0.159, -0.08, -2.122], [-0.54, -0.136, -0.743], [0.237, 0.704, 0.198], [1.479, 1.223, -0.169], [2.217, 1.979, 0.73], [1.693, 2.206, 1.994], [2.47, 3.003, 2.95], [1.979, 3.204, 4.051], [3.563, 3.413, 2.59], [0.457, 1.714, 2.383], [-0.27, 0.961, 1.472], [-4.21, -2.541, -1.726], [-3.016, -3.502, -0.695], [-2.365, -1.483, -2.908], [-0.647, -3.266, -1.065], [-0.251, -2.905, -2.739], [1.115, -1.482, -1.194], [-1.613, -0.161, -0.581], [1.85, 1.043, -1.167], [3.177, 2.393, 0.469], [0.086, 1.925, 3.373], [-1.239, 0.573, 1.752]]}

Bonds of each atom but hydrogen, with their lengths:
C1: C2 1.331, H16 1.080, H17 1.083
C2: C1 1.331, C3 1.497, H18 1.084
C3: C2 1.497, C4 1.507, H19 1.092, H20 1.094
C4: C3 1.507, O5 1.429, C6 1.469, H21 1.086
O5: C4 1.429, C6 1.432
C6: C4 1.469, O5 1.432, C7 1.481, H22 1.085
C7: C6 1.481, C8 1.395, C15 1.395
C8: C7 1.395, C9 1.387, H23 1.080
C9: C8 1.387, C10 1.387, H24 1.078
C10: C9 1.387, N11 1.467, C14 1.386
N11: C10 1.467, O12 1.222, O13 1.222
O12: N11 1.222
O13: N11 1.222
C14: C10 1.386, C15 1.388, H25 1.078
C15: C7 1.395, C14 1.388, H26 1.081

Double bonds: C1=C2, N11=O12
Aromatic bonds: C7:C8, C7:C15, C8:C9, C9:C10, C10:C14, C14:C15

**O=C(O)C/C=C/C=C/C(F)(F)F**

{"atoms": ["O", "C", "O", "C", "C", "C", "C", "C", "C", "F", "F", "F", "H", "H", "H", "H", "H", "H", "H"],
 "positions": [[-3.09, -1.811, 0.326], [-3.305, -0.63, 0.286], [-4.519, -0.114, 0.009], [-2.301, 0.461, 0.556], [-0.904, -0.057, 0.628], [0.115, 0.462, -0.067], [1.468, -0.051, 0.027], [2.494, 0.457, -0.66], [3.879, -0.075, -0.56], [4.742, 0.882, -0.188], [4.312, -0.538, -1.742], [3.991, -1.073, 0.32], [-5.109, -0.865, -0.13], [-2.406, 1.233, -0.206], [-2.595, 0.92, 1.504], [-0.731, -0.904, 1.282], [-0.056, 1.3, -0.734], [1.638, -0.889, 0.693], [2.379, 1.292, -1.338]]}

Bonds of each atom but hydrogen, with their lengths:
O1: C2 1.201
C2: O1 1.201, O3 1.348, C4 1.507
O3: C2 1.348, H13 0.965
C4: C2 1.507, C5 1.492, H14 1.090, H15 1.094
C5: C4 1.492, C6 1.338, H16 1.084
C6: C5 1.338, C7 1.450, H17 1.085
C7: C6 1.450, C8 1.335, H18 1.084
C8: C7 1.335, C9 1.487, H19 1.082
C9: C8 1.487, F10 1.341, F11 1.341, F12 1.335
F10: C9 1.341
F11: C9 1.341
F12: C9 1.335

Double bonds: O1=C2, C5=C6, C7=C8

**N#CCCC(=O)O/N=C\CCO**

{"atoms": ["N", "C", "C", "C", "C", "O", "O", "N", "C", "C", "C", "O", "H", "H", "H", "H", "H", "H", "H", "H", "H", "H"],
 "positions": [[0.725, -0.072, -2.251], [1.226, -0.781, -1.489], [1.875, -1.676, -0.532], [2.345, -0.965, 0.74], [1.265, -0.547, 1.714], [1.453, -0.368, 2.878], [0.086, -0.379, 1.059], [-0.979, 0.0, 1.939], [-1.983, 0.369, 1.243], [-2.085, 0.479, -0.243], [-1.455, 1.785, -0.743], [-1.528, 1.889, -2.144], [2.734, -2.123, -1.032], [1.179, -2.478, -0.293], [2.91, -0.068, 0.483], [3.018, -1.617, 1.292], [-2.819, 0.658, 1.868], [-1.571, -0.355, -0.716], [-3.131, 0.458, -0.543], [-1.996, 2.638, -0.334], [-0.421, 1.843, -0.393], [-0.849, 1.308, -2.506]]}

Bonds of each atom but hydrogen, with their lengths:
N1: C2 1.155
C2: N1 1.155, C3 1.462
C3: C2 1.462, C4 1.531, H13 1.090, H14 1.088
C4: C3 1.531, C5 1.513, H15 1.091, H16 1.088
C5: C4 1.513, O6 1.193, O7 1.359
O6: C5 1.193
O7: C5 1.359, N8 1.433
N8: O7 1.433, C9 1.276
C9: N8 1.276, C10 1.494, H17 1.083
C10: C9 1.494, C11 1.534, H18 1.088, H19 1.088
C11: C10 1.534, O12 1.407, H20 1.090, H21 1.093
O12: C11 1.407, H22 0.964

Double bonds: C5=O6, N8=C9
Triple bond: N1#C2